**Enthalpies of isomers of C14H25NO2, calculated (gas phase, 298.15 K, ±0.3 kcal/mol)**

isomer: relative enthalpy (kcal/mol)
C1CN[C@@H]2CC[C@@H](CO[C@H]3CCOC3)C[C@H]2C1: 0.0
C1CN[C@@H]2CC[C@@H](CO[C@@H]3CCOC3)C[C@H]2C1: 0.4
C1CN[C@@H]2CC[C@H](CO[C@@H]3CCOC3)C[C@@H]2C1: 2.3
C1CN[C@@H]2CC[C@H](CO[C@@H]3CCOC3)C[C@H]2C1: 3.1